# Enthalpies of isomers (computed, gas phase, 298.15 K)

## C10H16O (±0.2 kcal/mol)

isomer	enthalpy above the lowest of these (kcal/mol)
C=CC[C@H](C=O)/C=C/C(C)C	0.0
C=CC[C@H](C=O)/C=C\C(C)C	1.2

## C11H9NO (±0.6 kcal/mol)

isomer	enthalpy above the lowest of these (kcal/mol)
C=Cc1cccc2cc(C=O)[nH]c12	0.0
C#Cc1cc2cccc(CO)c2[nH]1	26.7
C#Cc1cc2cccc(OC)c2[nH]1	35.4

## C16H16O (±0.3 kcal/mol)

isomer	enthalpy above the lowest of these (kcal/mol)
COc1cccc(/C=C/Cc2ccccc2)c1	0.0
COc1cccc(/C=C\Cc2ccccc2)c1	2.0